## Bond dissociation enthalpies, calculated (gas phase, 298.15 K, some bonds left out, from a machine-learned potential, ±2 kJ/mol)

### CCc1ccc(C=O)s1

bond,radicals formed,bond dissociation enthalpy (kJ/mol)
C-C,[CH3] (methyl radical) + [CH2]c1ccc(C=O)s1,309.7
C-H,C[CH]c1ccc(C=O)s1 + [H] (hydrogen atom),345.5
C-H,CCc1ccc([C]=O)s1 + [H] (hydrogen atom),377.1
C-H,[CH2]Cc1ccc(C=O)s1 + [H] (hydrogen atom),426.2
C-C,CCc1cc[c]s1 + [CH]=O (formyl radical),439.3
C-C,[CH2]C (ethyl radical) + O=Cc1cc[c]s1,450.0
C-H,CCc1[c]cc(C=O)s1 + [H] (hydrogen atom),483.8
C-H,CCc1c[c]c(C=O)s1 + [H] (hydrogen atom),484.4

### CCc1ccc(F)s1

bond,radicals formed,bond dissociation enthalpy (kJ/mol)
C-C,[CH3] (methyl radical) + [CH2]c1ccc(F)s1,312.3
C-H,C[CH]c1ccc(F)s1 + [H] (hydrogen atom),351.4
C-H,[CH2]Cc1ccc(F)s1 + [H] (hydrogen atom),425.2
C-C,[CH2]C (ethyl radical) + Fc1cc[c]s1,450.4
C-H,CCc1[c]cc(F)s1 + [H] (hydrogen atom),482.0
C-H,CCc1c[c]c(F)s1 + [H] (hydrogen atom),491.9
C-F,CCc1cc[c]s1 + [F] (fluorine atom),518.7

### CN(C)c1ccc(F)s1

bond,radicals formed,bond dissociation enthalpy (kJ/mol)
C-N,[CH3] (methyl radical) + C[N]c1ccc(F)s1,250.1
C-N,C[N]C + Fc1cc[c]s1,410.3
C-H,CN(C)c1[c]cc(F)s1 + [H] (hydrogen atom),483.6
C-H,CN(C)c1c[c]c(F)s1 + [H] (hydrogen atom),490.5
C-F,CN(C)c1cc[c]s1 + [F] (fluorine atom),516.2

### CN(C)c1ccc(S)s1

bond,radicals formed,bond dissociation enthalpy (kJ/mol)
C-N,[CH3] (methyl radical) + C[N]c1ccc(S)s1,256.3
S-H,CN(C)c1ccc([S])s1 + [H] (hydrogen atom),289.1
C-H,[CH2]N(C)c1ccc(S)s1 + [H] (hydrogen atom),378.5
C-S,CN(C)c1cc[c]s1 + [SH] (sulfanyl radical),387.6
C-N,C[N]C + Sc1cc[c]s1,411.7
C-H,CN(C)c1[c]cc(S)s1 + [H] (hydrogen atom),482.5
C-H,CN(C)c1c[c]c(S)s1 + [H] (hydrogen atom),483.2

### COc1ccc(C#N)s1

bond,radicals formed,bond dissociation enthalpy (kJ/mol)
C-O,[CH3] (methyl radical) + N#Cc1ccc([O])s1,215.8
C-H,[CH2]Oc1ccc(C#N)s1 + [H] (hydrogen atom),413.6
C-O,C[O] (methoxy radical) + N#Cc1cc[c]s1,433.9
C-H,COc1c[c]c(C#N)s1 + [H] (hydrogen atom),487.7
C-H,COc1[c]cc(C#N)s1 + [H] (hydrogen atom),489.2
C-C,COc1cc[c]s1 + [C]#N,579.0

### COc1ccc(C)s1

bond,radicals formed,bond dissociation enthalpy (kJ/mol)
C-O,[CH3] (methyl radical) + Cc1ccc([O])s1,199.7
C-H,[CH2]c1ccc(OC)s1 + [H] (hydrogen atom),359.4
C-H,[CH2]Oc1ccc(C)s1 + [H] (hydrogen atom),410.7
C-O,C[O] (methoxy radical) + Cc1cc[c]s1,427.4
C-C,COc1cc[c]s1 + [CH3] (methyl radical),453.2
C-H,COc1c[c]c(C)s1 + [H] (hydrogen atom),480.2
C-H,COc1[c]cc(C)s1 + [H] (hydrogen atom),485.5

### COc1ccc(F)s1

bond,radicals formed,bond dissociation enthalpy (kJ/mol)
C-O,[CH3] (methyl radical) + [O]c1ccc(F)s1,196.9
C-H,[CH2]Oc1ccc(F)s1 + [H] (hydrogen atom),411.5
C-O,C[O] (methoxy radical) + Fc1cc[c]s1,427.3
C-H,COc1[c]cc(F)s1 + [H] (hydrogen atom),486.7
C-H,COc1c[c]c(F)s1 + [H] (hydrogen atom),491.0
C-F,COc1cc[c]s1 + [F] (fluorine atom),517.6

### COc1ccc(O)s1

bond,radicals formed,bond dissociation enthalpy (kJ/mol)
C-O,[CH3] (methyl radical) + [O]c1ccc(O)s1,182.1
O-H,COc1ccc([O])s1 + [H] (hydrogen atom),270.8
C-H,[CH2]Oc1ccc(O)s1 + [H] (hydrogen atom),410.3
C-O,C[O] (methoxy radical) + Oc1cc[c]s1,425.6
C-O,COc1cc[c]s1 + [OH] (hydroxyl radical),459.5
C-H,COc1c[c]c(O)s1 + [H] (hydrogen atom),485.2
C-H,COc1[c]cc(O)s1 + [H] (hydrogen atom),485.6